# Computed electron affinities of radicals (gas phase, 298.15 K, from a machine-learned potential, ±0.03 eV)

| radical | anion | electron affinity (eV) |
| --- | --- | --- |
| COc1cccc(O[C](C)C(N)=O)c1 | COc1cccc(O[C-](C)C(N)=O)c1 | 1.573 |
| COc1cccc(OC(C)C([NH])=O)c1 | COc1cccc(OC(C)C([NH-])=O)c1 | 3.305 |